**Calculated conformers of CNC(=O)NCC(=O)OC (gas phase, atoms numbered as in the SMILES, hydrogens last, from a machine-learned potential, ±0.4 kJ/mol)**

| conformer | shape | ΔE (kJ/mol) |
| --- | --- | --- |
| 1 | C1-N2-C3-O4 -11°; N2-C3-N5-C6 169°; C3-N5-C6-C7 -156°; N5-C6-C7-O8 6°; C6-C7-O9-C10 -179° | 0.00 |
| 2 | C1-N2-C3-O4 8°; N2-C3-N5-C6 -167°; C3-N5-C6-C7 78°; N5-C6-C7-O8 13°; C6-C7-O9-C10 -179° | 1.04 |
| 3 | C1-N2-C3-O4 -166°; N2-C3-N5-C6 170°; C3-N5-C6-C7 -162°; N5-C6-C7-O8 5°; C6-C7-O9-C10 -179° | 3.17 |
| 4 | C1-N2-C3-O4 -172°; N2-C3-N5-C6 -166°; C3-N5-C6-C7 77°; N5-C6-C7-O8 11°; C6-C7-O9-C10 -180° | 4.85 |
| 5 | C1-N2-C3-O4 7°; N2-C3-N5-C6 -31°; C3-N5-C6-C7 89°; N5-C6-C7-O8 -36°; C6-C7-O9-C10 176°; hydrogen bond N2-H···O8 2.03 Å | 6.92 |